**Computed effects of one substituent (gas phase, 298.15 K, ±0.02 eV)**

Bond dissociation enthalpy:

substituent,molecule,product,bond dissociation enthalpy (eV)
tert-butyl,CC(C)(C)CC(=O)OC(=O)CN,CC(C)(C)[CH]C(=O)OC(=O)CN + [H],4.059
methoxycarbonyl,COC(=O)CC(=O)OC(=O)CN,COC(=O)[CH]C(=O)OC(=O)CN + [H],4.091
methoxy,COCC(=O)OC(=O)CN,CO[CH]C(=O)OC(=O)CN + [H],3.727
ethyl,CCCC(=O)OC(=O)CN,CC[CH]C(=O)OC(=O)CN + [H],4.049
dimethylphosphino,CP(C)CC(=O)OC(=O)CN,CP(C)[CH]C(=O)OC(=O)CN + [H],3.960

substituent,molecule,product,bond dissociation enthalpy (eV)
H,CS(=O)(=O)C[SiH3],CS(=O)(=O)C[SiH2] + [H],4.011
acetyl,CC(=O)[SiH2]CS(C)(=O)=O,CC(=O)[SiH]CS(C)(=O)=O + [H],3.928
tert-butyl,CC(C)(C)[SiH2]CS(C)(=O)=O,CC(C)(C)[SiH]CS(C)(=O)=O + [H],4.057
phenyl,CS(=O)(=O)C[SiH2]c1ccccc1,CS(=O)(=O)C[SiH]c1ccccc1 + [H],4.007
hydroxymethyl,CS(=O)(=O)C[SiH2]CO,CS(=O)(=O)C[SiH]CO + [H],4.028

Proton affinity:

substituent,molecule,product,proton affinity (eV)
bromo,Brc1cc(C2CC2)no1,Brc1cc(C2CC2)[nH+]o1,9.094
methoxy,COc1cc(C2CC2)no1,COc1cc(C2CC2)[nH+]o1,9.485
phenyl,c1ccc(-c2cc(C3CC3)no2)cc1,c1ccc(-c2cc(C3CC3)[nH+]o2)cc1,9.505
ethyl,CCc1cc(C2CC2)no1,CCc1cc(C2CC2)[nH+]o1,9.458
dimethylamino,CN(C)c1cc(C2CC2)no1,CN(C)c1cc(C2CC2)[nH+]o1,9.868